Reaction enthalpies from bond strengths, computed (isolated molecules, 298.15 K, bond dissociation enthalpies in kJ/mol, from a machine-learned potential, ±1.9 kJ/mol):

C#CCCCC#N + F → N#CCCF + C#CC; broken C-C in C#CCCCC#N 336.1, F-H in F 570.3; formed C-F in N#CCCF 470.3, C-H in C#CC 382.9; ΔH 906.4 - 853.2 = 53.2 kJ/mol